Calculated enthalpies of homolysis (gas phase, 298.15 K, machine-learned potential, ±2 kJ/mol)

**O=CN1CCC([N+](=O)[O-])C1**

bond	radicals formed	enthalpy of homolysis (kJ/mol)
C-N	O=CN1C[CH]CC1 + O=[N+][O-]	248.0
C-H	O=CN1[CH]C([N+](=O)[O-])CC1 + hydrogen atom ([H])	372.9
C-N	formyl radical ([CH]=O) + O=[N+]([O-])C1CC[N]C1	377.7
C-H	O=CN1[CH]CC([N+](=O)[O-])C1 + hydrogen atom ([H])	387.0
C-H	O=[C]N1CCC([N+](=O)[O-])C1 + hydrogen atom ([H])	394.0
C-H	O=CN1CC[C]([N+](=O)[O-])C1 + hydrogen atom ([H])	396.1
C-H	O=CN1C[CH]C([N+](=O)[O-])C1 + hydrogen atom ([H])	414.6

**C=CC(F)OC(=O)CC(F)F**

bond	radicals formed	enthalpy of homolysis (kJ/mol)
C-O	C=C[CH]F + [O]C(=O)CC(F)F	337.6
C-C	[CH2]C(=O)OC(F)C=C + F[CH]F	377.5
C-H	C=C[C](F)OC(=O)CC(F)F + hydrogen atom ([H])	378.0
C-C	C=CC(F)O[C]=O + [CH2]C(F)F	394.4
C-O	C=CC([O])F + O=[C]CC(F)F	407.1
C-H	C=CC(F)OC(=O)[CH]C(F)F + hydrogen atom ([H])	412.1
C-F	C=C[CH]OC(=O)CC(F)F + fluorine atom ([F])	424.3
C-H	C=CC(F)OC(=O)C[C](F)F + hydrogen atom ([H])	431.3
C-C	vinyl radical ([CH]=C) + O=C(CC(F)F)O[CH]F	437.5
C-H	C=[C]C(F)OC(=O)CC(F)F + hydrogen atom ([H])	468.3
C-H	[CH]=CC(F)OC(=O)CC(F)F + hydrogen atom ([H])	471.0
C-F	C=CC(F)OC(=O)C[CH]F + fluorine atom ([F])	507.0

**C#CC1CCCC(C)O1**

bond	radicals formed	enthalpy of homolysis (kJ/mol)
C-H	C#C[C]1CCCC(C)O1 + hydrogen atom ([H])	359.0
C-C	C#CC1CCC[CH]O1 + methyl radical ([CH3])	374.5
C-H	C#CC1CCC[C](C)O1 + hydrogen atom ([H])	400.1
C-H	C#CC1C[CH]CC(C)O1 + hydrogen atom ([H])	416.1
C-H	C#CC1CC[CH]C(C)O1 + hydrogen atom ([H])	420.7
C-H	C#CC1[CH]CCC(C)O1 + hydrogen atom ([H])	422.6
C-H	C#CC1CCCC([CH2])O1 + hydrogen atom ([H])	430.5
C-C	[C]#C + CC1CCC[CH]O1	502.6
C-H	[C]#CC1CCCC(C)O1 + hydrogen atom ([H])	554.3